A distorted molecule, calculated positions (Å) and forces (meV/Å, ±9). Atoms in the order of the SMILES, hydrogens last

CP(C)C[C@@H](F)CC=O:

Energy above the relaxed shape: 3625 meV

21
positions, forces
C -1.904 0.686 1.589 1096 -1721 3616
P -1.345 -0.040 0.066 1253 3762 -1162
C -1.669 -1.658 0.321 -5463 -6307 -530
C 0.454 -0.075 0.558 -1989 1507 2231
C 1.310 -0.311 -0.527 6723 -6787 -1024
F 1.002 -1.738 -1.074 115 1729 973
C 1.342 0.419 -1.780 242 1932 -1367
C 1.899 1.792 -1.439 511 1308 -4394
O 2.424 2.016 -0.409 589 815 2015
H -2.945 0.783 1.684 -1625 -434 -113
H -1.592 1.669 1.851 880 894 -400
H -1.529 0.021 2.546 -938 1361 -2185
H -1.349 -2.372 -0.480 105 937 636
H -2.993 -1.957 0.290 3547 1391 -133
H -1.497 -2.133 1.271 731 120 621
H 0.540 -0.738 1.432 326 -212 -624
H 0.748 0.902 0.964 -314 62 -162
H 2.601 -0.579 -0.104 -3886 1116 -1182
H 0.309 0.478 -2.109 -114 282 -523
H 1.989 0.027 -2.654 -994 179 1752
H 2.049 2.626 -2.369 -795 -1936 1957